Reaction enthalpies from bond strengths, calculated (isolated molecules, 298.15 K, bond dissociation enthalpies in kJ/mol, from a machine-learned potential, ±3 kJ/mol)

COP(=O)(OC)OCC(=O)NCCl + hydrogen peroxide (OO) → O=C(COO)NCCl + COP(=O)(O)OC: ΔH -13 kJ/mol
  broken: O-P in COP(=O)(OC)OCC(=O)NCCl 469, O-O in hydrogen peroxide (OO) 210
  formed: O-O in O=C(COO)NCCl 174, P-O in COP(=O)(O)OC 518

CC(=O)Nc1ccc(C(=O)O)cn1 + chloromethane (CCl) → CC(=O)Nc1ccc(C)cn1 + O=C(O)Cl: ΔH 14 kJ/mol
  broken: C-C in CC(=O)Nc1ccc(C(=O)O)cn1 454, C-Cl in chloromethane (CCl) 350
  formed: C-C in CC(=O)Nc1ccc(C)cn1 438, C-Cl in O=C(O)Cl 352